## Conformers of N=C(N)CCC(=O)O (computed, isolated molecules, atoms numbered as in the SMILES, hydrogens last, ±0.1 kcal/mol)

{"conformer": "1", "shape": "N1-C2-N3-H10 -18°; N1-C2-C4-C5 -15°; C2-C4-C5-C6 81°; C4-C5-C6-O7 112°; C5-C6-O8-H16 5°; hydrogen bond O8-H···N1 1.75 Å", "delta_e_kcal_per_mol": 0.00}
{"conformer": "2", "shape": "N1-C2-N3-H10 13°; N1-C2-C4-C5 -92°; C2-C4-C5-C6 -77°; C4-C5-C6-O7 -4°; C5-C6-O8-H16 179°; hydrogen bond N3-H···O7 2.13 Å", "delta_e_kcal_per_mol": 0.66}
{"conformer": "3", "shape": "N1-C2-N3-H10 -16°; N1-C2-C4-C5 89°; C2-C4-C5-C6 76°; C4-C5-C6-O7 4°; C5-C6-O8-H16 -179°; hydrogen bond N3-H···O7 2.14 Å", "delta_e_kcal_per_mol": 0.76}
{"conformer": "4", "shape": "N1-C2-N3-H10 148°; N1-C2-C4-C5 90°; C2-C4-C5-C6 -75°; C4-C5-C6-O7 -17°; C5-C6-O8-H16 178°", "delta_e_kcal_per_mol": 2.23}
{"conformer": "5", "shape": "N1-C2-N3-H10 149°; N1-C2-C4-C5 100°; C2-C4-C5-C6 176°; C4-C5-C6-O7 -7°; C5-C6-O8-H16 179°", "delta_e_kcal_per_mol": 2.35}

16
N=C(N)CCC(=O)O conformer 1, 0.00 kcal/mol
N 1.5260 0.5622 -0.0269
C 0.5824 0.5278 0.8379
N 0.6898 0.9267 2.1416
C -0.7938 0.0585 0.4423
C -1.0514 -0.0099 -1.0638
C -0.5067 -1.2582 -1.7391
O -1.2287 -2.1007 -2.2065
O 0.8207 -1.3661 -1.7893
H 2.4040 0.8950 0.3601
H 1.6057 1.0219 2.5411
H -0.0420 0.6764 2.7801
H -1.5151 0.7429 0.8923
H -0.9668 -0.9177 0.9030
H -0.6239 0.8720 -1.5414
H -2.1229 -0.0167 -1.2401
H 1.2226 -0.6139 -1.2911

16
N=C(N)CCC(=O)O conformer 2, 0.66 kcal/mol
N 0.2014 -2.0122 -1.6108
C 0.6536 -1.1309 -0.7995
N 1.6687 -0.2987 -1.1869
C 0.1637 -0.9259 0.6177
C -0.9545 0.1084 0.7165
C -0.4810 1.5320 0.6251
O 0.6658 1.8994 0.5593
O -1.5114 2.3945 0.6467
H -0.4945 -2.5884 -1.1492
H 1.8690 -0.2984 -2.1718
H 1.7590 0.5765 -0.7001
H 0.9917 -0.6302 1.2616
H -0.2174 -1.8789 0.9791
H -1.7087 -0.0469 -0.0557
H -1.4751 0.0194 1.6715
H -1.1303 3.2803 0.5965

16
N=C(N)CCC(=O)O conformer 3, 0.76 kcal/mol
N 0.2809 2.4268 0.4813
C 0.5258 1.1912 0.7019
N 1.7644 0.5942 0.7657
C -0.6410 0.2698 0.9609
C -1.2057 -0.3334 -0.3205
C -0.3649 -1.4367 -0.8961
O 0.6355 -1.9013 -0.4057
O -0.8697 -1.8914 -2.0559
H 1.1392 2.9432 0.2946
H 2.5356 1.1164 0.3878
H 1.7871 -0.3969 0.5858
H -0.3516 -0.5247 1.6477
H -1.4165 0.8705 1.4277
H -1.3382 0.4335 -1.0840
H -2.1943 -0.7588 -0.1410
H -0.2866 -2.6024 -2.3503

16
N=C(N)CCC(=O)O conformer 4, 2.23 kcal/mol
N 0.8348 1.7941 0.8025
C 1.1273 0.8390 0.0106
N 1.6734 1.1214 -1.2300
C 0.8188 -0.6231 0.2300
C -0.5486 -0.9889 -0.3399
C -1.6766 -0.4880 0.5211
O -1.5833 -0.1356 1.6681
O -2.8497 -0.5122 -0.1380
H 0.3525 1.4300 1.6183
H 2.3165 0.4444 -1.6005
H 1.9817 2.0756 -1.3223
H 0.8371 -0.8382 1.2960
H 1.5786 -1.2388 -0.2528
H -0.6774 -0.6021 -1.3495
H -0.6658 -2.0728 -0.3998
H -3.5193 -0.2049 0.4861